# Vibrations, calculated (isolated molecules, harmonic)

## O=[N+]([O-])c1nnc(F)n1CB(O)O, C3H4BFN4O4

Vibrational wavenumbers, cm⁻¹: 35, 50, 77, 102, 131, 221, 253, 269, 330, 366, 405, 436, 450, 493, 515, 610, 621, 648, 699, 708, 764, 793, 809, 850, 880, 1003, 1024, 1041, 1096, 1234, 1281, 1284, 1368, 1403, 1444, 1464, 1483, 1501, 1564, 1599, 1614, 3068, 3120, 3856, 3898
Zero-point energy: 67.0 kcal/mol
Entropy at 298.15 K (vibrations below 60 cm^-1 counted as 60): 446.5 J/(mol K)
Rotational constants (GHz): 1.026, 0.802, 0.513

## CSC1=C[C@@H](c2ccc(Cl)cc2)C1, C11H11ClS

Vibrational wavenumbers, cm⁻¹: 26, 41, 63, 107, 148, 170, 200, 210, 261, 325, 349, 399, 413, 416, 457, 537, 561, 637, 658, 731, 743, 768, 822, 840, 845, 906, 925, 963, 975, 978, 985, 992, 1012, 1035, 1105, 1118, 1120, 1154, 1191, 1194, 1210, 1227, 1272, 1295, 1318, 1355, 1362, 1440, 1473, 1478, 1490, 1530, 1602, 1622, 1646, 3047, 3054, 3061, 3119, 3136, 3156, 3175, 3176, 3207, 3210, 3211
Zero-point energy: 117.6 kcal/mol
Entropy at 298.15 K (vibrations below 60 cm^-1 counted as 60): 471.7 J/(mol K)
Rotational constants (GHz): 1.978, 0.224, 0.212

## FC(F)c1n[nH]cc1/C=N/[C@@]12CC[C@@H](Br)C[C@H]1COC2, C13H16BrF2N3O

Vibrational wavenumbers, cm⁻¹: 13, 29, 39, 57, 77, 127, 133, 150, 157, 170, 214, 230, 239, 265, 279, 319, 335, 372, 399, 422, 454, 463, 466, 500, 557, 575, 593, 614, 677, 680, 746, 755, 762, 793, 829, 850, 872, 881, 914, 926, 953, 962, 986, 1001, 1009, 1029, 1069, 1080, 1087, 1095, 1107, 1120, 1125, 1156, 1167, 1177, 1189, 1193, 1210, 1217, 1237, 1250, 1284, 1303, 1310, 1340, 1342, 1352, 1370, 1372, 1375, 1377, 1387, 1388, 1417, 1422, 1448, 1482, 1489, 1498, 1499, 1529, 1536, 1541, 1607, 1695, 3004, 3021, 3024, 3034, 3058, 3066, 3076, 3084, 3086, 3089, 3100, 3112, 3122, 3128, 3278, 3676
Zero-point energy: 181.1 kcal/mol
Entropy at 298.15 K (vibrations below 60 cm^-1 counted as 60): 575.1 J/(mol K)
Rotational constants (GHz): 0.445, 0.138, 0.117

## FC(F)c1n[nH]cc1/C=N/[C@@]12CC[C@H](Br)C[C@H]1COC2, C13H16BrF2N3O

Vibrational wavenumbers, cm⁻¹: 13, 37, 41, 52, 83, 95, 114, 147, 151, 186, 202, 245, 275, 286, 317, 333, 357, 371, 399, 442, 456, 461, 494, 521, 543, 568, 588, 596, 676, 679, 726, 754, 762, 791, 826, 846, 862, 878, 913, 927, 956, 960, 963, 997, 1009, 1031, 1071, 1078, 1082, 1089, 1112, 1120, 1126, 1152, 1163, 1169, 1189, 1198, 1208, 1215, 1237, 1248, 1274, 1304, 1318, 1340, 1345, 1357, 1372, 1373, 1378, 1381, 1385, 1392, 1418, 1430, 1447, 1470, 1481, 1492, 1498, 1528, 1536, 1540, 1607, 1692, 3014, 3024, 3034, 3043, 3045, 3050, 3084, 3087, 3093, 3096, 3099, 3106, 3118, 3128, 3280, 3678
Zero-point energy: 181.2 kcal/mol
Entropy at 298.15 K (vibrations below 60 cm^-1 counted as 60): 573.7 J/(mol K)
Rotational constants (GHz): 0.612, 0.124, 0.112

## C=C[C@@H]1C[C@@H](C)[C@@H](S(C)(=O)=O)N1, C8H15NO2S

Vibrational wavenumbers, cm⁻¹: 42, 63, 93, 130, 175, 182, 205, 245, 250, 289, 297, 333, 335, 392, 410, 457, 509, 536, 612, 625, 696, 734, 781, 833, 858, 896, 936, 943, 952, 969, 975, 1017, 1017, 1036, 1087, 1114, 1136, 1159, 1179, 1193, 1240, 1275, 1295, 1305, 1313, 1336, 1346, 1352, 1360, 1363, 1384, 1416, 1452, 1461, 1465, 1468, 1498, 1510, 1523, 1695, 3025, 3035, 3043, 3056, 3065, 3071, 3107, 3124, 3127, 3141, 3152, 3166, 3185, 3237, 3543
Zero-point energy: 144.1 kcal/mol
Entropy at 298.15 K (vibrations below 60 cm^-1 counted as 60): 465.4 J/(mol K)
Rotational constants (GHz): 1.399, 0.607, 0.500

## C=C[C@@H]1C[C@@H](C)[C@H](S(C)(=O)=O)N1, C8H15NO2S

Vibrational wavenumbers, cm⁻¹: 33, 68, 76, 101, 147, 175, 204, 246, 259, 287, 291, 325, 350, 362, 438, 456, 487, 537, 583, 637, 685, 724, 810, 862, 889, 903, 939, 946, 960, 969, 988, 1010, 1018, 1052, 1063, 1102, 1142, 1160, 1164, 1198, 1235, 1261, 1280, 1302, 1316, 1323, 1342, 1361, 1364, 1370, 1388, 1416, 1437, 1456, 1467, 1471, 1492, 1504, 1511, 1696, 2970, 3000, 3033, 3053, 3066, 3080, 3111, 3117, 3124, 3144, 3155, 3168, 3186, 3240, 3568
Zero-point energy: 143.9 kcal/mol
Entropy at 298.15 K (vibrations below 60 cm^-1 counted as 60): 471.1 J/(mol K)
Rotational constants (GHz): 1.375, 0.549, 0.458